## Calculated reaction energies (isolated molecules, 298.15 K, from a machine-learned potential, ±0.5 kcal/mol)

reaction,type,heat of reaction (kcal/mol),ΔG (kcal/mol)
CC(C)C(C)C + C (methane) ⇌ CC (ethane) + CCC(C)C,exchange of groups with methane,3.1,1.6
CC(C)C(C)C + ClCl (chlorine) ⇌ CC(C)C(C)(C)Cl + Cl (hydrogen chloride),chlorination of a saturated carbon,-33.7,-33.1
CC(C)C(C)C + ClCl (chlorine) ⇌ CC(C)C(C)CCl + Cl (hydrogen chloride),chlorination of a saturated carbon,-29.3,-29.0
CC(C)C(C)C + C (methane) ⇌ CC(C)C (isobutane) + CCC (propane),exchange of groups with methane,2.5,1.1